## Calculated reaction energies (gas phase, 298.15 K, ±0.02 eV)

reaction                                   ΔH (eV)
CP(C)C(Cl)CO = CP(C)C(Cl)C=O + [H][H]      0.878
CP(C)C(Cl)CO + ClCl = CP(CCl)C(Cl)CO + Cl  -1.119